Calculated bond strengths (isolated molecules, 298.15 K, ±2 kJ/mol)

CC(=N)OCBr

bond: radicals formed; bond dissociation enthalpy (kJ/mol)
C-H: CC(=N)O[CH]Br + [H] (hydrogen atom); 409
N-H: CC(=[N])OCBr + [H] (hydrogen atom); 408
C-H: [CH2]C(=N)OCBr + [H] (hydrogen atom); 403
C-C: [CH3] (methyl radical) + N=[C]OCBr; 399
C-O: C[C]=N + [O]CBr; 392
C-O: CC(=N)[O] + [CH2]Br; 321
C-Br: [CH2]OC(C)=N + [Br] (bromine atom); 280

CC(=N)OCC(C)(C)C

C-H: [CH2]C(C)(C)COC(C)=N + [H] (hydrogen atom); 429
C-H: CC(=N)O[CH]C(C)(C)C + [H] (hydrogen atom); 413
N-H: CC(=[N])OCC(C)(C)C + [H] (hydrogen atom); 410
C-O: C[C]=N + CC(C)(C)C[O]; 407
C-H: [CH2]C(=N)OCC(C)(C)C + [H] (hydrogen atom); 403
C-C: [CH3] (methyl radical) + CC(C)(C)CO[C]=N; 397
C-C: C[C](C)COC(C)=N + [CH3] (methyl radical); 370
C-C: [CH2]OC(C)=N + C[C](C)C (tert-butyl radical); 365
C-O: CC(=N)[O] + [CH2]C(C)(C)C; 341

CC(=N)OCC(C)C

C-H: [CH2]C(C)COC(C)=N + [H] (hydrogen atom); 426
C-H: CC(=N)O[CH]C(C)C + [H] (hydrogen atom); 411
N-H: CC(=[N])OCC(C)C + [H] (hydrogen atom); 410
C-O: C[C]=N + CC(C)C[O]; 409
C-H: C[C](C)COC(C)=N + [H] (hydrogen atom); 409
C-H: [CH2]C(=N)OCC(C)C + [H] (hydrogen atom); 403
C-C: [CH3] (methyl radical) + CC(C)CO[C]=N; 397
C-C: C[CH]COC(C)=N + [CH3] (methyl radical); 375
C-C: [CH2]OC(C)=N + C[CH]C (isopropyl radical); 368
C-O: CC(=N)[O] + [CH2]C(C)C; 338

CC(=N)OCC(F)(F)F

C-F: CC(=N)OC[C](F)F + [F] (fluorine atom); 532
N-H: CC(=[N])OCC(F)(F)F + [H] (hydrogen atom); 417
C-H: CC(=N)O[CH]C(F)(F)F + [H] (hydrogen atom); 416
C-O: C[C]=N + [O]CC(F)(F)F; 414
C-C: [CH3] (methyl radical) + N=[C]OCC(F)(F)F; 407
C-C: [CH2]OC(C)=N + F[C](F)F; 407
C-H: [CH2]C(=N)OCC(F)(F)F + [H] (hydrogen atom); 403
C-O: CC(=N)[O] + [CH2]C(F)(F)F; 333